Reaction thermochemistry (calculated, isolated molecules, 298.15 K, from a machine-learned potential, ±0.04 eV):

| reaction | reaction enthalpy (eV) | Gibbs energy of reaction (eV) | log10 K |
| --- | --- | --- | --- |
| C#Cc1ccc2ccc(C(C)=O)nc2c1[N+](=O)[O-] + O ⇌ C#Cc1ccc2ccc(C(C)=O)nc2c1 + O[N+](=O)[O-] | 0.984 | 0.933 | -15.8 |
| CS(=O)(=O)C1C(=O)OC(C(N)=O)C1Cl + Cl ⇌ CS(=O)(=O)C1CC(C(N)=O)OC1=O + ClCl | 1.117 | 1.070 | -18.1 |
| CC(=O)Oc1ccc2cc(C(O)C#N)oc2c1 ⇌ CC(=O)Oc1ccc2cc(C=O)oc2c1 + C#N | 0.406 | -0.065 | 1.1 |